Reaction thermochemistry, calculated (gas phase, 298.15 K, ±3 kJ/mol)

reaction	type	reaction enthalpy (kJ/mol)	Gibbs energy of reaction (kJ/mol)
CC(=O)OCC[N+](C)(C)[O-] + methane (C) -> ethane (CC) + C[N+](C)([O-])CCOC=O	exchange of groups with methane	42.4	41.5
CC(=O)OCC[N+](C)(C)[O-] + chlorine (ClCl) -> CC(=O)OCC(Cl)[N+](C)(C)[O-] + hydrogen chloride (Cl)	chlorination of a saturated carbon	-116.4	-108.1
CC(=O)c1ccc(F)nc1 + chlorine (ClCl) -> CC(=O)c1cnc(F)cc1Cl + hydrogen chloride (Cl)	chlorination of the aromatic ring	-100.2	-97.1
CC(=O)c1ccc(F)nc1 + nitric acid (O[N+](=O)[O-]) -> CC(=O)c1ccc(F)nc1[N+](=O)[O-] + water (O)	nitration of the aromatic ring with nitric acid	-90.5	-84.1
C#CC=COCc1ccc(C#N)cc1 + chlorine (ClCl) -> C#CC=COC(Cl)c1ccc(C#N)cc1 + hydrogen chloride (Cl)	chlorination of a saturated carbon	-125.8	-125.6
C#CC=COCc1ccc(C#N)cc1 + methane (C) -> C#CC=COCc1ccc(C)cc1 + hydrogen cyanide (C#N)	exchange of groups with methane	35.5	30.6
COCC#CCC(=O)O + methane (C) -> methoxymethylacetylene (C#CCOC) + propionic acid (CCC(=O)O)	exchange of groups with methane	15.6	7.8
COCC#CCC(=O)O + methylamine (CN) -> CNC(=O)CC#CCOC + water (O)	condensation of the acid with methylamine	-39.9	-37.3
NCCCC(Cl)c1ccco1 + chlorine (ClCl) -> NC(Cl)CCC(Cl)c1ccco1 + hydrogen chloride (Cl)	chlorination of a saturated carbon	-150.6	-147.1
NCCCC(Cl)c1ccco1 + chlorine (ClCl) -> NCCCC(Cl)(Cl)c1ccco1 + hydrogen chloride (Cl)	chlorination of a saturated carbon	-109.7	-106.8
CSC1CCCC(N)O1 + chlorine (ClCl) -> CSC1CCC(Cl)C(N)O1 + hydrogen chloride (Cl)	chlorination of a saturated carbon	-118.3	-115.4
CSC1CCCC(N)O1 + chlorine (ClCl) -> CSC1CCCC(N)(Cl)O1 + hydrogen chloride (Cl)	chlorination of a saturated carbon	-144.2	-140.2
CSCOC(=O)c1cccc(NC(C)=O)c1 + methane (C) -> CC(=O)Nc1cccc(C)c1 + CSCOC=O	exchange of groups with methane	45.4	29.8
CSCOC(=O)c1cccc(NC(C)=O)c1 + chlorine (ClCl) -> CSC(Cl)OC(=O)c1cccc(NC(C)=O)c1 + hydrogen chloride (Cl)	chlorination of a saturated carbon	-117.8	-114.2
CC(C)(C)C1CC(O)CO1 -> CC(C)(C)C1C=CCO1 + water (O)	loss of water	42.6	-7.9
CC(C)(C)C1CC(O)CO1 + chlorine (ClCl) -> CC(C)(CCl)C1CC(O)CO1 + hydrogen chloride (Cl)	chlorination of a saturated carbon	-118.0	-116.5
C=Cc1cccc(OCC2CC2)c1 + chlorine (ClCl) -> C=Cc1cccc(OCC2(Cl)CC2)c1 + hydrogen chloride (Cl)	chlorination of a saturated carbon	-122.5	-118.4
C=Cc1cccc(OCC2CC2)c1 + hydrogen bromide (Br) -> BrCCc1cccc(OCC2CC2)c1	addition of hydrogen bromide to the C=C bond	-63.4	-18.2
C=CC(N=C=O)C(F)F + hydrogen ([H][H]) -> CCC(N=C=O)C(F)F	hydrogenation of the C=C bond	-133.1	-97.3
C=CC(N=C=O)C(F)F + hydrogen chloride (Cl) -> O=C=NC(CCCl)C(F)F	addition of hydrogen chloride to the C=C bond	-63.3	-18.0
CN(CO)C(=O)Cc1ccccc1 + water (O) -> CNCO + carboxymethylbenzene (O=C(O)Cc1ccccc1)	hydrolysis of the C(=O)-N bond	31.6	23.4
CN(CO)C(=O)Cc1ccccc1 + chlorine (ClCl) -> CN(CO)C(=O)Cc1cccc(Cl)c1 + hydrogen chloride (Cl)	chlorination of the aromatic ring	-121.3	-117.8